Tautomers (calculated, isolated molecules, 298.15 K, ±3 kJ/mol)

tautomer A	tautomer B	ΔH (A to B) (kJ/mol)	ΔG (A to B) (kJ/mol)
O=[N+]([O-])C1CCC(Oc2ccccc2)CC1	[O-][N+](O)=C1CCC(Oc2ccccc2)CC1	52	51
Cc1ccc(-c2cccc(C=CO)c2)cc1	Cc1ccc(-c2cccc(CC=O)c2)cc1	-22	-25